**Computed conformers (isolated molecules, atoms numbered as in the SMILES, hydrogens last, from a machine-learned potential, ±0.4 kJ/mol)**

**C=CCOC(=N)COc1ccccc1**

conformer,shape,ΔE (kJ/mol)
1,C1-C2-C3-O4 -124°; C2-C3-O4-C5 -179°; C3-O4-C5-N6 0°; O4-C5-C7-O8 -180°; C5-C7-O8-C9 -180°,0.0
2,C1-C2-C3-O4 126°; C2-C3-O4-C5 178°; C3-O4-C5-N6 2°; O4-C5-C7-O8 -172°; C5-C7-O8-C9 82°,0.1
3,C1-C2-C3-O4 0°; C2-C3-O4-C5 178°; C3-O4-C5-N6 0°; O4-C5-C7-O8 178°; C5-C7-O8-C9 -178°,0.1
4,C1-C2-C3-O4 0°; C2-C3-O4-C5 -180°; C3-O4-C5-N6 2°; O4-C5-C7-O8 -173°; C5-C7-O8-C9 83°,0.1
5,C1-C2-C3-O4 -125°; C2-C3-O4-C5 -179°; C3-O4-C5-N6 1°; O4-C5-C7-O8 -173°; C5-C7-O8-C9 81°,0.2

**C=CC/C(CC(C)=O)=N/O**

conformer,shape,ΔE (kJ/mol)
1,C1-C2-C3-C4 -112°; C2-C3-C4-C5 70°; C3-C4-C5-C6 81°; C4-C5-C6-C7 90°; C4-N9-O10-H21 -177°,0.0
2,C1-C2-C3-C4 -120°; C2-C3-C4-C5 56°; C3-C4-C5-C6 -109°; C4-C5-C6-C7 -154°; C4-N9-O10-H21 -178°,1.9
3,C1-C2-C3-C4 107°; C2-C3-C4-C5 -67°; C3-C4-C5-C6 86°; C4-C5-C6-C7 42°; C4-N9-O10-H21 -176°,3.0
4,C1-C2-C3-C4 16°; C2-C3-C4-C5 74°; C3-C4-C5-C6 82°; C4-C5-C6-C7 89°; C4-N9-O10-H21 -176°,3.1

**C=CC/C(CC(C)=O)=N\O**

conformer,shape,ΔE (kJ/mol)
1,C1-C2-C3-C4 111°; C2-C3-C4-C5 -102°; C3-C4-C5-C6 59°; C4-C5-C6-C7 76°; C4-N9-O10-H21 177°,0.0
2,C1-C2-C3-C4 -113°; C2-C3-C4-C5 90°; C3-C4-C5-C6 73°; C4-C5-C6-C7 86°; C4-N9-O10-H21 180°,1.2
3,C1-C2-C3-C4 -117°; C2-C3-C4-C5 91°; C3-C4-C5-C6 70°; C4-C5-C6-C7 176°; C4-N9-O10-H21 -177°,2.5
4,C1-C2-C3-C4 114°; C2-C3-C4-C5 -90°; C3-C4-C5-C6 -70°; C4-C5-C6-C7 178°; C4-N9-O10-H21 177°,2.5
5,C1-C2-C3-C4 -11°; C2-C3-C4-C5 -86°; C3-C4-C5-C6 -70°; C4-C5-C6-C7 -175°; C4-N9-O10-H21 178°,4.5

**CC(=O)NC[C@@](N)(O)C(F)(F)F**

conformer,shape,ΔE (kJ/mol)
1,C1-C2-N4-C5 -172°; C2-N4-C5-C6 -85°; N4-C5-C6-N7 -59°; C5-C6-N7-H19 180°; C5-C6-O8-H21 -2°; hydrogen bond O8-H···O3 1.86 Å,0.0
2,C1-C2-N4-C5 -176°; C2-N4-C5-C6 -83°; N4-C5-C6-N7 72°; C5-C6-N7-H19 -18°; C5-C6-O8-H21 -117°; hydrogen bond N7-H···O3 2.02 Å,6.6
3,C1-C2-N4-C5 179°; C2-N4-C5-C6 98°; N4-C5-C6-N7 -55°; C5-C6-N7-H19 -61°; C5-C6-O8-H21 -168°,7.0
4,C1-C2-N4-C5 169°; C2-N4-C5-C6 126°; N4-C5-C6-N7 -169°; C5-C6-N7-H19 61°; C5-C6-O8-H21 37°,10.8
5,C1-C2-N4-C5 -175°; C2-N4-C5-C6 -141°; N4-C5-C6-N7 -62°; C5-C6-N7-H19 -69°; C5-C6-O8-H21 -41°,12.1

**OCCCCc1ccc(Cl)cc1**

conformer,shape,ΔE (kJ/mol)
1,H13-O1-C2-C3 -177°; O1-C2-C3-C4 -55°; C2-C3-C4-C5 -59°; C3-C4-C5-C6 -59°; C4-C5-C6-C7 -64°,0.0
2,H13-O1-C2-C3 -179°; O1-C2-C3-C4 62°; C2-C3-C4-C5 177°; C3-C4-C5-C6 62°; C4-C5-C6-C7 -109°,0.2
3,H13-O1-C2-C3 -63°; O1-C2-C3-C4 -177°; C2-C3-C4-C5 180°; C3-C4-C5-C6 63°; C4-C5-C6-C7 75°,0.5
4,H13-O1-C2-C3 177°; O1-C2-C3-C4 70°; C2-C3-C4-C5 -74°; C3-C4-C5-C6 -63°; C4-C5-C6-C7 99°,0.5
5,H13-O1-C2-C3 -175°; O1-C2-C3-C4 -55°; C2-C3-C4-C5 -58°; C3-C4-C5-C6 -175°; C4-C5-C6-C7 96°,0.7

**C=CCc1cccnc1C(=O)O**

conformer,shape,ΔE (kJ/mol)
1,C1-C2-C3-C4 -113°; C2-C3-C4-C5 98°; N8-C9-C10-O11 -177°; C9-C10-O12-H21 -1°; hydrogen bond O12-H···N8 1.91 Å,0.0
2,C1-C2-C3-C4 115°; C2-C3-C4-C5 -11°; N8-C9-C10-O11 -178°; C9-C10-O12-H21 0°; hydrogen bond O12-H···N8 1.90 Å,2.6
3,C1-C2-C3-C4 116°; C2-C3-C4-C5 90°; N8-C9-C10-O11 179°; C9-C10-O12-H21 0°; hydrogen bond O12-H···N8 1.89 Å,2.6
4,C1-C2-C3-C4 -5°; C2-C3-C4-C5 94°; N8-C9-C10-O11 178°; C9-C10-O12-H21 1°; hydrogen bond O12-H···N8 1.90 Å,2.9
5,C1-C2-C3-C4 -115°; C2-C3-C4-C5 89°; N8-C9-C10-O11 -153°; C9-C10-O12-H21 -179°,19.4